Calculated forces (±0.009 eV/Å), one bond to hydrogen stretched or pressed. Atoms in the order of the SMILES, hydrogens last

molecule	bond	relaxed length (Å)	length (Å)	force on H, away from its neighbour (eV/Å)	energy above the relaxed shape (eV)
COCN(C)/C=C\Oc1ccccc1	C5–H22	1.085	1.411	-4.648	1.024
Nc1ccc([C@@H](O)[C@H](O)CC(=O)O)cc1	C8–H22	1.095	1.007	3.608	0.145
C=CC/C=C\OCC(=C)c1ccc([N+](=O)[O-])cc1	C7–H26	1.095	1.204	-2.548	0.156
C=C(C)CBBr	C4–H13	1.088	1.305	-3.934	0.524
C=C[C@@H]([SiH3])OC/C=C\c1ccc(C#N)cc1	C6–H24	1.095	1.424	-4.162	0.937
N#Cc1ccc(NC(=O)NOC(F)(F)F)cc1	N7–H20	1.005	1.105	-3.379	0.189